**Computed conformers (isolated molecules, atoms numbered as in the SMILES, hydrogens last, machine-learned potential, ±0.004 eV)**

CCO[C@H]1[C@H](Br)[C@@H](CC(=O)[C@H]2CCNC2)CN1C:

conformer	shape	relative energy (eV)
1	C1-C2-O3-C4 -162°; C2-O3-C4-C5 -52°; C5-C7-C8-C9 -176°; C7-C8-C9-O10 -111°; C8-C9-C11-C12 141°	0.000
2	C1-C2-O3-C4 83°; C2-O3-C4-C5 85°; C5-C7-C8-C9 -174°; C7-C8-C9-O10 -2°; C8-C9-C11-C12 171°	0.009
3	C1-C2-O3-C4 180°; C2-O3-C4-C5 77°; C5-C7-C8-C9 65°; C7-C8-C9-O10 -45°; C8-C9-C11-C12 -74°	0.012
4	C1-C2-O3-C4 -179°; C2-O3-C4-C5 81°; C5-C7-C8-C9 -171°; C7-C8-C9-O10 -60°; C8-C9-C11-C12 -50°	0.014
5	C1-C2-O3-C4 179°; C2-O3-C4-C5 -65°; C5-C7-C8-C9 -69°; C7-C8-C9-O10 -4°; C8-C9-C11-C12 -76°	0.054

CCO[C@H]1[C@H](Br)[C@@H](CC(=O)[C@@H]2CCNC2)CN1C:

conformer	shape	relative energy (eV)
1	C1-C2-O3-C4 176°; C2-O3-C4-C5 83°; C5-C7-C8-C9 -64°; C7-C8-C9-O10 -13°; C8-C9-C11-C12 -83°	0.000
2	C1-C2-O3-C4 -71°; C2-O3-C4-C5 101°; C5-C7-C8-C9 -58°; C7-C8-C9-O10 103°; C8-C9-C11-C12 -88°	0.033
3	C1-C2-O3-C4 -71°; C2-O3-C4-C5 99°; C5-C7-C8-C9 56°; C7-C8-C9-O10 -84°; C8-C9-C11-C12 -144°	0.042
4	C1-C2-O3-C4 179°; C2-O3-C4-C5 106°; C5-C7-C8-C9 -174°; C7-C8-C9-O10 6°; C8-C9-C11-C12 -167°	0.077
5	C1-C2-O3-C4 -165°; C2-O3-C4-C5 -52°; C5-C7-C8-C9 -177°; C7-C8-C9-O10 -1°; C8-C9-C11-C12 -117°	0.084

CCO[C@H]1[C@H](Br)[C@@H]1C(=O)Nc1cncc(SC)c1O:

conformer	shape	relative energy (eV)
1	C1-C2-O3-C4 -180°; C2-O3-C4-C5 -155°; C5-C7-C8-O9 -58°; C7-C8-N10-C11 -179°; C8-N10-C11-C12 -1°	0.000
2	C1-C2-O3-C4 180°; C2-O3-C4-C5 -154°; C5-C7-C8-O9 -58°; C7-C8-N10-C11 174°; C8-N10-C11-C12 -143°; hydrogen bond O19-H···O9 1.65 Å	0.024
3	C1-C2-O3-C4 72°; C2-O3-C4-C5 82°; C5-C7-C8-O9 -59°; C7-C8-N10-C11 -179°; C8-N10-C11-C12 -1°	0.029
4	C1-C2-O3-C4 -179°; C2-O3-C4-C5 84°; C5-C7-C8-O9 83°; C7-C8-N10-C11 179°; C8-N10-C11-C12 -2°	0.074

CCO[C@H]1[C@@H](Br)[C@@H]1C(=O)Nc1cncc(SC)c1O:

conformer	shape	relative energy (eV)
1	C1-C2-O3-C4 -178°; C2-O3-C4-C5 89°; C5-C7-C8-O9 -30°; C7-C8-N10-C11 179°; C8-N10-C11-C12 -1°	0.000
2	C1-C2-O3-C4 -175°; C2-O3-C4-C5 88°; C5-C7-C8-O9 -32°; C7-C8-N10-C11 -180°; C8-N10-C11-C12 -1°	0.000
3	C1-C2-O3-C4 -179°; C2-O3-C4-C5 -153°; C5-C7-C8-O9 -30°; C7-C8-N10-C11 179°; C8-N10-C11-C12 -1°	0.034
4	C1-C2-O3-C4 75°; C2-O3-C4-C5 86°; C5-C7-C8-O9 -32°; C7-C8-N10-C11 -180°; C8-N10-C11-C12 -1°	0.051

CCO[C@H]1[C@H](Br)[C@H]1NO:

conformer	shape	relative energy (eV)
1	C1-C2-O3-C4 -178°; C2-O3-C4-C5 84°; C5-C7-N8-O9 -61°; C7-N8-O9-H19 -123°; hydrogen bond N8-H···O3 2.24 Å	0.000
2	C1-C2-O3-C4 179°; C2-O3-C4-C5 -158°; C5-C7-N8-O9 -65°; C7-N8-O9-H19 -122°	0.014
3	C1-C2-O3-C4 -178°; C2-O3-C4-C5 82°; C5-C7-N8-O9 147°; C7-N8-O9-H19 -98°	0.025
4	C1-C2-O3-C4 72°; C2-O3-C4-C5 -173°; C5-C7-N8-O9 -63°; C7-N8-O9-H19 -123°	0.060
5	C1-C2-O3-C4 177°; C2-O3-C4-C5 -160°; C5-C7-N8-O9 161°; C7-N8-O9-H19 -128°	0.063

CCO[C@H]1[C@H](Br)[C@@H]1NO:

conformer	shape	relative energy (eV)
1	C1-C2-O3-C4 -179°; C2-O3-C4-C5 85°; C5-C7-N8-O9 88°; C7-N8-O9-H19 -108°	0.000
2	C1-C2-O3-C4 71°; C2-O3-C4-C5 78°; C5-C7-N8-O9 89°; C7-N8-O9-H19 -109°	0.036
3	C1-C2-O3-C4 -179°; C2-O3-C4-C5 84°; C5-C7-N8-O9 80°; C7-N8-O9-H19 125°	0.049
4	C1-C2-O3-C4 177°; C2-O3-C4-C5 -153°; C5-C7-N8-O9 -132°; C7-N8-O9-H19 -126°	0.052
5	C1-C2-O3-C4 71°; C2-O3-C4-C5 -166°; C5-C7-N8-O9 88°; C7-N8-O9-H19 -107°	0.074